Molecules in contact (computed, isolated molecules, best geometry found, against the relaxed molecules far apart, ±0.4 kJ/mol)

{"pair": "C with NC(N)=O", "binding_energy_kj_per_mol": 6.9, "closest_contact": "H···H 2.35 Å"}
{"pair": "N#CC1=CCC1 with CN(C)C", "binding_energy_kj_per_mol": 18.5, "closest_contact": "H···H 2.71 Å"}
{"pair": "NCC(=O)CO with Cl", "binding_energy_kj_per_mol": 36.1, "closest_contact": "N···H 1.73 Å"}